**Computed conformers (gas phase, atoms numbered as in the SMILES, hydrogens last, ±0.4 kJ/mol)**

OB(O)[C@]1(C(F)(F)F)CC[C@H](N[C@@H]2CS[C@@H]3CCCO[C@@H]3C2)C1:

conformer,shape,ΔE (kJ/mol)
1,H24-O1-B2-O3 -180°; O1-B2-O3-H25 177°; O1-B2-C4-C5 32°; B2-C4-C5-F6 -61°; C10-C11-N12-C13 73°; N12 on C13 equatorial; C17 on C16 axial; O20 on C21 equatorial; S15 on C16 equatorial; C22 on C21 axial; hydrogen bond O3-H···N12 1.84 Å,0.00
2,H24-O1-B2-O3 1°; O1-B2-O3-H25 -179°; O1-B2-C4-C5 -150°; B2-C4-C5-F6 57°; C10-C11-N12-C13 80°; N12 on C13 equatorial; C17 on C16 axial; O20 on C21 equatorial; S15 on C16 equatorial; C22 on C21 axial,4.17
3,H24-O1-B2-O3 -1°; O1-B2-O3-H25 -180°; O1-B2-C4-C5 151°; B2-C4-C5-F6 56°; C10-C11-N12-C13 68°,11.17
4,H24-O1-B2-O3 -1°; O1-B2-O3-H25 -2°; O1-B2-C4-C5 -15°; B2-C4-C5-F6 64°; C10-C11-N12-C13 53°; N12 on C13 equatorial; C17 on C16 axial; O20 on C21 equatorial; S15 on C16 equatorial; C22 on C21 axial; hydrogen bond N12-H···O3 2.20 Å,14.77
5,H24-O1-B2-O3 0°; O1-B2-O3-H25 -177°; O1-B2-C4-C5 -172°; B2-C4-C5-F6 -56°; C10-C11-N12-C13 52°; hydrogen bond N12-H···O1 2.19 Å,16.93

OB(O)[C@]1(C(F)(F)F)CC[C@@H](N[C@H]2CS[C@H]3CCCO[C@@H]3C2)C1:

conformer,shape,ΔE (kJ/mol)
1,H24-O1-B2-O3 1°; O1-B2-O3-H25 -180°; O1-B2-C4-C5 -152°; B2-C4-C5-F6 -175°; C10-C11-N12-C13 92°; N12 on C13 axial; C17 on C16 equatorial; O20 on C21 equatorial; S15 on C16 equatorial; C22 on C21 equatorial,0.00
2,H24-O1-B2-O3 179°; O1-B2-O3-H25 -1°; O1-B2-C4-C5 -28°; B2-C4-C5-F6 60°; C10-C11-N12-C13 -174°,3.00
3,H24-O1-B2-O3 -179°; O1-B2-O3-H25 1°; O1-B2-C4-C5 33°; B2-C4-C5-F6 -60°; C10-C11-N12-C13 -99°; N12 on C13 axial; C17 on C16 equatorial; O20 on C21 equatorial; S15 on C16 equatorial; C22 on C21 equatorial,7.23
4,H24-O1-B2-O3 -180°; O1-B2-O3-H25 178°; O1-B2-C4-C5 -44°; B2-C4-C5-F6 179°; C10-C11-N12-C13 -145°; N12 on C13 axial; C17 on C16 equatorial; O20 on C21 equatorial; S15 on C16 equatorial; C22 on C21 equatorial,19.41
5,H24-O1-B2-O3 0°; O1-B2-O3-H25 -1°; O1-B2-C4-C5 -7°; B2-C4-C5-F6 -177°; C10-C11-N12-C13 -115°,32.92